Calculated isomers of C10H12Cl2 (isolated molecules, 298.15 K, ±2 kJ/mol):

| isomer | enthalpy above the lowest of these (kJ/mol) |
| --- | --- |
| ClC[C@H](Cl)CCc1ccccc1 | 0 |
| Cc1c(Cl)cc(Cl)cc1C(C)C | 0 |
| ClC(Cl)CCCc1ccccc1 | 16 |